**Computed conformers (gas phase, atoms numbered as in the SMILES, hydrogens last, ±0.1 kcal/mol)**

C#C[C@H]1CC[C@@H](Cc2ccccc2)CC1:

conformer,shape,relative energy (kcal/mol)
1,C5-C6-C7-C8 -63°; C6-C7-C8-C9 105°; C2 on C3 equatorial; C7 on C6 axial,0.00
2,C5-C6-C7-C8 65°; C6-C7-C8-C9 89°; C2 on C3 equatorial; C7 on C6 axial,3.56
3,C5-C6-C7-C8 59°; C6-C7-C8-C9 90°; C2 on C3 equatorial; C7 on C6 axial,3.59
4,C5-C6-C7-C8 -66°; C6-C7-C8-C9 103°,4.71
5,C5-C6-C7-C8 -64°; C6-C7-C8-C9 108°,4.89

C#C[C@H]1CC[C@@H](N(C)C)CC1:

conformer,shape,relative energy (kcal/mol)
1,C5-C6-N7-C8 54°; C2 on C3 axial; N7 on C6 equatorial,0.00
2,C5-C6-N7-C8 -58°; C2 on C3 axial; N7 on C6 equatorial,0.33
3,C5-C6-N7-C8 -167°,5.47
4,C5-C6-N7-C8 -60°,5.53
5,C5-C6-N7-C8 74°,5.77

C#C[C@H]1CC[C@@H](OC)CC1:

conformer,shape,relative energy (kcal/mol)
1,C5-C6-O7-C8 -73°; C2 on C3 axial; O7 on C6 equatorial,0.00
2,C5-C6-O7-C8 64°; C2 on C3 axial; O7 on C6 equatorial,1.74
3,C5-C6-O7-C8 -64°,5.39
4,C5-C6-O7-C8 -158°,5.45
5,C5-C6-O7-C8 -68°,5.91